Geometry and vibrations of O=C(Nc1cn[nH]n1)Nc1occ2c1N[C@H]1C[C@@H](B(O)O)[C@]21S, C11H13BN6O4S (calculated, isolated molecules, Å, at the energy minimum)

Vibrational wavenumbers, cm⁻¹: 6, 20, 34, 40, 65, 70, 77, 99, 132, 147, 175, 218, 225, 235, 248, 271, 314, 340, 346, 368, 394, 405, 437, 465, 476, 476, 505, 516, 536, 557, 571, 593, 623, 627, 635, 662, 692, 705, 714, 716, 758, 772, 786, 794, 824, 854, 859, 870, 878, 920, 943, 985, 993, 1012, 1030, 1044, 1056, 1067, 1077, 1090, 1118, 1143, 1160, 1161, 1167, 1210, 1216, 1222, 1237, 1248, 1262, 1286, 1293, 1305, 1354, 1356, 1387, 1407, 1430, 1430, 1468, 1480, 1497, 1516, 1544, 1626, 1633, 1739, 1780, 2707, 2969, 3051, 3105, 3172, 3288, 3320, 3539, 3598, 3619, 3693, 3813, 3852
Zero-point energy: 166.9 kcal/mol
Entropy at 298.15 K (vibrations below 60 cm^-1 counted as 60): 622.0 J/(mol K)
Rotational constants (GHz): 0.468, 0.126, 0.110

36
O=C(Nc1cn[nH]n1)Nc1occ2c1N[C@H]1C[C@@H](B(O)O)[C@]21S
O -1.226 2.290 -4.052
C -0.999 1.715 -3.009
N 0.175 1.813 -2.318
C 1.227 2.620 -2.726
C 1.378 3.460 -3.841
N 2.587 4.019 -3.763
N 3.094 3.518 -2.656
N 2.327 2.670 -1.981
N -1.932 0.853 -2.443
C -1.901 0.402 -1.137
O -2.866 0.877 -0.273
C -2.614 0.357 0.966
C -1.514 -0.427 0.922
C -1.054 -0.397 -0.450
N 0.149 -1.130 -0.665
C 0.031 -2.049 0.488
C 0.898 -2.870 1.460
C -0.205 -2.456 2.527
B 0.144 -2.425 4.067
O 0.536 -3.607 4.615
O 0.035 -1.339 4.880
C -0.439 -1.179 1.640
S 0.826 0.033 2.207
H 0.342 1.235 -1.509
H 0.698 3.664 -4.643
H 4.012 3.761 -2.336
H -2.813 0.866 -2.929
H -3.314 0.627 1.734
H 0.178 -1.589 -1.567
H -0.825 -2.706 0.287
H 1.004 -3.929 1.249
H 1.858 -2.422 1.691
H -1.059 -3.127 2.396
H 0.721 -3.519 5.553
H -0.142 -0.519 4.410
H 0.684 0.910 1.207